# Calculated bond dissociation enthalpies (gas phase, 298.15 K, ±2 kJ/mol)

## O=C1C=CC(=O)C(c2ccccc2)=C1

bond	radicals formed	bond dissociation enthalpy (kJ/mol)
C-C	O=C1[C]=CC(=O)C=C1 + phenyl radical, [c]1ccccc1	493
C-H	O=C1[C]=CC(=O)C(c2ccccc2)=C1 + hydrogen atom, [H]	473
C-H	O=C1C=[C]C(=O)C(c2ccccc2)=C1 + hydrogen atom, [H]	473
C-H	O=C1C=CC(=O)C(c2[c]cccc2)=C1 + hydrogen atom, [H]	472
C-H	O=C1C=CC(=O)C(c2c[c]ccc2)=C1 + hydrogen atom, [H]	473
C-H	O=C1C=CC(=O)C(c2cc[c]cc2)=C1 + hydrogen atom, [H]	473
C-H	O=C1[C]=C(c2ccccc2)C(=O)C=C1 + hydrogen atom, [H]	473

## O=C1C=CC(=O)C(c2cccs2)=C1

bond	radicals formed	bond dissociation enthalpy (kJ/mol)
C-C	O=C1[C]=CC(=O)C=C1 + [c]1cccs1	519
C-H	O=C1[C]=CC(=O)C(c2cccs2)=C1 + hydrogen atom, [H]	474
C-H	O=C1C=[C]C(=O)C(c2cccs2)=C1 + hydrogen atom, [H]	474
C-H	O=C1C=CC(=O)C(c2[c]ccs2)=C1 + hydrogen atom, [H]	480
C-H	O=C1C=CC(=O)C(c2c[c]cs2)=C1 + hydrogen atom, [H]	485
C-H	O=C1C=CC(=O)C(c2cc[c]s2)=C1 + hydrogen atom, [H]	491
C-H	O=C1[C]=C(c2cccs2)C(=O)C=C1 + hydrogen atom, [H]	472

## O=C1C=CC(=O)C(c2ccncc2)=C1

bond	radicals formed	bond dissociation enthalpy (kJ/mol)
C-C	O=C1[C]=CC(=O)C=C1 + [c]1ccncc1	487
C-H	O=C1[C]=CC(=O)C(c2ccncc2)=C1 + hydrogen atom, [H]	474
C-H	O=C1C=[C]C(=O)C(c2ccncc2)=C1 + hydrogen atom, [H]	474
C-H	O=C1C=CC(=O)C(c2[c]cncc2)=C1 + hydrogen atom, [H]	475
C-H	O=C1C=CC(=O)C(c2c[c]ncc2)=C1 + hydrogen atom, [H]	451
C-H	O=C1[C]=C(c2ccncc2)C(=O)C=C1 + hydrogen atom, [H]	473